Enthalpies of isomers (computed, isolated molecules, 298.15 K):

**C4H5ClN4O3 (±0.5 kcal/mol)**

isomer	relative enthalpy (kcal/mol)
COC(=O)N(N)c1nnc(Cl)o1	0.0
COC(=O)n1nnnc1OCCl	0.6
NN[C@H](C(=O)O)c1noc(Cl)n1	1.7

**C4H7FN2O (±0.18 kcal/mol)**

isomer	relative enthalpy (kcal/mol)
CC(=O)N[C@H]1C[N@]1F	0.0
CC(=O)N[C@H]1C[N@@]1F	1.4